# Bond lengths and angles, computed (gas phase, atoms numbered as in the SMILES, hydrogens last)

## C=Cc1ccc(O)cc1

{"bond": "C1=C2", "length_angstrom": 1.337}
{"bond": "C2-C3", "length_angstrom": 1.467}
{"bond": "C3:C4", "length_angstrom": 1.398}
{"bond": "C4:C5", "length_angstrom": 1.387}
{"bond": "C5:C6", "length_angstrom": 1.389}
{"bond": "C6-O7", "length_angstrom": 1.363}
{"bond": "C6:C8", "length_angstrom": 1.393}
{"bond": "C8:C9", "length_angstrom": 1.386}
{"bond": "C9:C3", "length_angstrom": 1.397}
{"bond": "C1-H10", "length_angstrom": 1.079}
{"bond": "C1-H11", "length_angstrom": 1.081}
{"bond": "C2-H12", "length_angstrom": 1.084}
{"bond": "C4-H13", "length_angstrom": 1.082}
{"bond": "C5-H14", "length_angstrom": 1.080}
{"bond": "O7-H15", "length_angstrom": 0.959}
{"bond": "C8-H16", "length_angstrom": 1.083}
{"bond": "C9-H17", "length_angstrom": 1.081}

{"angle": "C1-C2-C3", "value_degrees": 126.8}
{"angle": "C2-C3-C4", "value_degrees": 119.2}
{"angle": "C2-C3-C9", "value_degrees": 123.0}
{"angle": "C4-C3-C9", "value_degrees": 117.7}
{"angle": "C3-C4-C5", "value_degrees": 121.8}
{"angle": "C4-C5-C6", "value_degrees": 119.4}
{"angle": "C5-C6-O7", "value_degrees": 117.6}
{"angle": "C5-C6-C8", "value_degrees": 119.9}
{"angle": "O7-C6-C8", "value_degrees": 122.4}
{"angle": "C6-C8-C9", "value_degrees": 120.0}
{"angle": "C8-C9-C3", "value_degrees": 121.1}

## COc1ccc([C@@H](C#N)COC(C)=O)cc1

{"bond": "C1-O2", "length_angstrom": 1.415}
{"bond": "O2-C3", "length_angstrom": 1.357}
{"bond": "C3:C4", "length_angstrom": 1.397}
{"bond": "C4:C5", "length_angstrom": 1.382}
{"bond": "C5:C6", "length_angstrom": 1.398}
{"bond": "C6-C7", "length_angstrom": 1.513}
{"bond": "C7-C8", "length_angstrom": 1.466}
{"bond": "C8#N9", "length_angstrom": 1.156}
{"bond": "C7-C10", "length_angstrom": 1.532}
{"bond": "C10-O11", "length_angstrom": 1.427}
{"bond": "O11-C12", "length_angstrom": 1.350}
{"bond": "C12-C13", "length_angstrom": 1.496}
{"bond": "C12=O14", "length_angstrom": 1.205}
{"bond": "C6:C15", "length_angstrom": 1.387}
{"bond": "C15:C16", "length_angstrom": 1.395}
{"bond": "C16:C3", "length_angstrom": 1.391}
{"bond": "C1-H17", "length_angstrom": 1.091}
{"bond": "C1-H18", "length_angstrom": 1.091}
{"bond": "C1-H19", "length_angstrom": 1.084}
{"bond": "C4-H20", "length_angstrom": 1.080}
{"bond": "C5-H21", "length_angstrom": 1.083}
{"bond": "C7-H22", "length_angstrom": 1.090}
{"bond": "C10-H23", "length_angstrom": 1.088}
{"bond": "C10-H24", "length_angstrom": 1.087}
{"bond": "C13-H25", "length_angstrom": 1.084}
{"bond": "C13-H26", "length_angstrom": 1.087}
{"bond": "C13-H27", "length_angstrom": 1.089}
{"bond": "C15-H28", "length_angstrom": 1.082}
{"bond": "C16-H29", "length_angstrom": 1.079}

{"angle": "C1-O2-C3", "value_degrees": 116.9}
{"angle": "O2-C3-C4", "value_degrees": 115.7}
{"angle": "O2-C3-C16", "value_degrees": 124.5}
{"angle": "C4-C3-C16", "value_degrees": 119.8}
{"angle": "C3-C4-C5", "value_degrees": 120.0}
{"angle": "C4-C5-C6", "value_degrees": 120.8}
{"angle": "C5-C6-C7", "value_degrees": 118.8}
{"angle": "C5-C6-C15", "value_degrees": 118.8}
{"angle": "C7-C6-C15", "value_degrees": 122.2}
{"angle": "C6-C7-C8", "value_degrees": 112.4}
{"angle": "C6-C7-C10", "value_degrees": 109.4}
{"angle": "C8-C7-C10", "value_degrees": 110.0}
{"angle": "C7-C8-N9", "value_degrees": 178.8}
{"angle": "C7-C10-O11", "value_degrees": 112.0}

## CCO[C@@H](O[C@@]1(C(=O)OC)[C@@H](SC)CN[C@@H]1S(N)(=O)=O)C(F)F

{"bond": "C1-C2", "length_angstrom": 1.509}
{"bond": "C2-O3", "length_angstrom": 1.430}
{"bond": "O3-C4", "length_angstrom": 1.392}
{"bond": "C4-O5", "length_angstrom": 1.401}
{"bond": "O5-C6", "length_angstrom": 1.421}
{"bond": "C6-C7", "length_angstrom": 1.532}
{"bond": "C7=O8", "length_angstrom": 1.207}
{"bond": "C7-O9", "length_angstrom": 1.323}
{"bond": "O9-C10", "length_angstrom": 1.437}
{"bond": "C6-C11", "length_angstrom": 1.562}
{"bond": "C11-S12", "length_angstrom": 1.806}
{"bond": "S12-C13", "length_angstrom": 1.800}
{"bond": "C11-C14", "length_angstrom": 1.541}
{"bond": "C14-N15", "length_angstrom": 1.468}
{"bond": "N15-C16", "length_angstrom": 1.437}
{"bond": "C16-S17", "length_angstrom": 1.837}
{"bond": "S17-N18", "length_angstrom": 1.625}
{"bond": "S17=O19", "length_angstrom": 1.433}
{"bond": "S17=O20", "length_angstrom": 1.431}
{"bond": "C4-C21", "length_angstrom": 1.523}
{"bond": "C21-F22", "length_angstrom": 1.348}
{"bond": "C21-F23", "length_angstrom": 1.360}
{"bond": "C16-C6", "length_angstrom": 1.544}
{"bond": "C1-H24", "length_angstrom": 1.089}
{"bond": "C1-H25", "length_angstrom": 1.089}
{"bond": "C1-H26", "length_angstrom": 1.088}
{"bond": "C2-H27", "length_angstrom": 1.090}
{"bond": "C2-H28", "length_angstrom": 1.093}
{"bond": "C4-H29", "length_angstrom": 1.092}
{"bond": "C10-H30", "length_angstrom": 1.086}
{"bond": "C10-H31", "length_angstrom": 1.086}
{"bond": "C10-H32", "length_angstrom": 1.083}
{"bond": "C11-H33", "length_angstrom": 1.086}
{"bond": "C13-H34", "length_angstrom": 1.087}
{"bond": "C13-H35", "length_angstrom": 1.088}
{"bond": "C13-H36", "length_angstrom": 1.087}
{"bond": "C14-H37", "length_angstrom": 1.093}
{"bond": "C14-H38", "length_angstrom": 1.089}
{"bond": "N15-H39", "length_angstrom": 1.013}
{"bond": "C16-H40", "length_angstrom": 1.087}
{"bond": "N18-H41", "length_angstrom": 1.014}
{"bond": "N18-H42", "length_angstrom": 1.010}
{"bond": "C21-H43", "length_angstrom": 1.089}

{"angle": "C1-C2-O3", "value_degrees": 107.6}
{"angle": "C2-O3-C4", "value_degrees": 114.6}
{"angle": "O3-C4-O5", "value_degrees": 109.5}
{"angle": "O3-C4-C21", "value_degrees": 112.2}
{"angle": "O5-C4-C21", "value_degrees": 103.9}
{"angle": "C4-O5-C6", "value_degrees": 119.8}
{"angle": "O5-C6-C7", "value_degrees": 100.3}
{"angle": "O5-C6-C11", "value_degrees": 114.5}
{"angle": "O5-C6-C16", "value_degrees": 112.7}
{"angle": "C7-C6-C11", "value_degrees": 115.0}
{"angle": "C7-C6-C16", "value_degrees": 111.8}
{"angle": "C11-C6-C16", "value_degrees": 103.1}
{"angle": "C6-C7-O8", "value_degrees": 122.7}
{"angle": "C6-C7-O9", "value_degrees": 113.1}